# Bond dissociation enthalpies of CCCCCOOC (computed, gas phase, 298.15 K, some bonds left out, machine-learned potential, ±0.5 kcal/mol)

bond: radicals formed; bond dissociation enthalpy (kcal/mol)
C-H: [CH2]CCCCOOC + [H] (hydrogen atom); 101.8
C-H: CCC[CH]COOC + [H] (hydrogen atom); 99.5
C-H: CC[CH]CCOOC + [H] (hydrogen atom); 98.7
C-H: C[CH]CCCOOC + [H] (hydrogen atom); 98.6
C-C: [CH2]CC + [CH2]COOC; 90.1
C-C: [CH3] (methyl radical) + [CH2]CCCOOC; 89.4
C-C: [CH2]C (ethyl radical) + [CH2]CCOOC; 88.2
C-O: [CH2]CCCC + CO[O]; 68.9
C-O: CCCCCO[O] + [CH3] (methyl radical); 66.2
O-O: CCCCC[O] + C[O] (methoxy radical); 38.2